## Tautomeric equilibria (calculated, isolated molecules, 298.15 K, from a machine-learned potential, ±0.3 kcal/mol)

tautomer A	tautomer B	ΔH (A to B) (kcal/mol)	ΔG (A to B) (kcal/mol)
O=CCC=CCl	OC=CC=CCl	3.6	4.0